Proton affinities (calculated, isolated molecules, 298.15 K, ±0.6 kcal/mol)

**C(#CC1CC2CCNC2C1)c1cc2cnccc2c2nncnc12**

{"ion_formed": "C(#CC1CC2CC[NH2+]C2C1)c1cc2cnccc2c2nncnc12", "atom": "N", "proton_affinity_kcal_per_mol": 229.7}
{"ion_formed": "C(#CC1CC2CCNC2C1)c1cc2c[nH+]ccc2c2nncnc12", "atom": "N", "proton_affinity_kcal_per_mol": 225.4}
{"ion_formed": "C(#CC1CC2CCNC2C1)c1cc2cnccc2c2n[nH+]cnc12", "atom": "N", "proton_affinity_kcal_per_mol": 219.7}
{"ion_formed": "C(#CC1CC2CCNC2C1)c1cc2cnccc2c2nnc[nH+]c12", "atom": "N", "proton_affinity_kcal_per_mol": 216.9}
{"ion_formed": "C(#CC1CC2CCNC2C1)c1cc2cnccc2c2[nH+]ncnc12", "atom": "N", "proton_affinity_kcal_per_mol": 212.7}

**C(#CC1CCC(C=Cc2ccsc2)CC1)c1cnn[nH]1**

{"ion_formed": "C(#CC1CCC(C=Cc2ccsc2)CC1)c1c[nH+]n[nH]1", "atom": "N", "proton_affinity_kcal_per_mol": 219.4}
{"ion_formed": "C(#CC1CCC(C=Cc2ccsc2)CC1)c1cn[nH+][nH]1", "atom": "N", "proton_affinity_kcal_per_mol": 208.4}

**C(#CC1CCCC1)c1cccc2[nH]ncc12**

{"ion_formed": "C(#CC1CCCC1)c1cccc2[nH][nH+]cc12", "atom": "N", "proton_affinity_kcal_per_mol": 218.5}

**C(#CC1CCCCC1)c1ccccn1**

{"ion_formed": "C(#CC1CCCCC1)c1cccc[nH+]1", "atom": "N", "proton_affinity_kcal_per_mol": 230.2}

**C(#CC1CSCCC2CCCNC2C1)c1cccnc1**

{"ion_formed": "C(#CC1CSCCC2CCC[NH2+]C2C1)c1cccnc1", "atom": "N", "proton_affinity_kcal_per_mol": 239.3}
{"ion_formed": "C(#CC1CSCCC2CCCNC2C1)c1ccc[nH+]c1", "atom": "N", "proton_affinity_kcal_per_mol": 227.2}
{"ion_formed": "C(#CC1C[SH+]CCC2CCCNC2C1)c1cccnc1", "atom": "S", "proton_affinity_kcal_per_mol": 210.7}

**C(#CC1Cc2ncsc21)c1nnco1**

{"ion_formed": "C(#CC1Cc2[nH+]csc21)c1nnco1", "atom": "N", "proton_affinity_kcal_per_mol": 214.5}
{"ion_formed": "C(#CC1Cc2ncsc21)c1[nH+]nco1", "atom": "N", "proton_affinity_kcal_per_mol": 210.6}
{"ion_formed": "C(#CC1Cc2ncsc21)c1n[nH+]co1", "atom": "N", "proton_affinity_kcal_per_mol": 206.6}

**C(#CN1CCC2CCCCC21)C1CCCNC1**

{"ion_formed": "C(#CN1CCC2CCCCC21)C1CCC[NH2+]C1", "atom": "N", "proton_affinity_kcal_per_mol": 237.0}
{"ion_formed": "C(#C[NH+]1CCC2CCCCC21)C1CCCNC1", "atom": "N", "proton_affinity_kcal_per_mol": 223.5}

**C(#CN1CCCSC1)c1cncc2cn[nH]c12**

{"ion_formed": "C(#CN1CCCSC1)c1c[nH+]cc2cn[nH]c12", "atom": "N", "proton_affinity_kcal_per_mol": 234.2}
{"ion_formed": "C(#CN1CCCSC1)c1cncc2c[nH+][nH]c12", "atom": "N", "proton_affinity_kcal_per_mol": 217.4}
{"ion_formed": "C(#C[NH+]1CCCSC1)c1cncc2cn[nH]c12", "atom": "N", "proton_affinity_kcal_per_mol": 208.4}
{"ion_formed": "C(#CN1CCC[SH+]C1)c1cncc2cn[nH]c12", "atom": "S", "proton_affinity_kcal_per_mol": 197.2}

**C(#CN1COCC2CCCCCC21)c1ccsc1**

{"ion_formed": "C(#C[NH+]1COCC2CCCCCC21)c1ccsc1", "atom": "N", "proton_affinity_kcal_per_mol": 219.2}

**C(#Cc1cccc2nc[nH]c12)COc1cnccn1**

{"ion_formed": "C(#Cc1cccc2[nH+]c[nH]c12)COc1cnccn1", "atom": "N", "proton_affinity_kcal_per_mol": 231.4}
{"ion_formed": "C(#Cc1cccc2nc[nH]c12)COc1c[nH+]ccn1", "atom": "N", "proton_affinity_kcal_per_mol": 213.4}
{"ion_formed": "C(#Cc1cccc2nc[nH]c12)COc1cncc[nH+]1", "atom": "N", "proton_affinity_kcal_per_mol": 212.4}
{"ion_formed": "C(#Cc1cccc2nc[nH]c12)C[OH+]c1cnccn1", "atom": "O", "proton_affinity_kcal_per_mol": 182.1}